**Calculated conformers (isolated molecules, atoms numbered as in the SMILES, hydrogens last, machine-learned potential, ±0.1 kcal/mol)**

**N#CC[C@H]1C[C@@H]1/C=C\F**

conformer: shape | relative energy (kcal/mol)
1: C2-C3-C4-C5 -156°; C5-C6-C7-C8 144° | 0.00
2: C2-C3-C4-C5 -36°; C5-C6-C7-C8 -110° | 0.50
3: C2-C3-C4-C5 -37°; C5-C6-C7-C8 -38° | 0.67
4: C2-C3-C4-C5 -151°; C5-C6-C7-C8 -33° | 1.12
5: C2-C3-C4-C5 84°; C5-C6-C7-C8 -36° | 1.40

**N#CC[C@H]1C[C@H]1/C=C\[N+](=O)[O-]**

1: C2-C3-C4-C5 -17°; C5-C6-C7-C8 -164°; C7-C8-N9-O10 -9° | 0.00
2: C2-C3-C4-C5 85°; C5-C6-C7-C8 -155°; C7-C8-N9-O10 172° | 0.78
3: C2-C3-C4-C5 -146°; C5-C6-C7-C8 -143°; C7-C8-N9-O10 -177° | 0.78
4: C2-C3-C4-C5 -149°; C5-C6-C7-C8 -67°; C7-C8-N9-O10 154° | 2.01

**N#CC[C@H]1C[C@@H]1/C=C\[N+](=O)[O-]**

1: C2-C3-C4-C5 83°; C5-C6-C7-C8 149°; C7-C8-N9-O10 7° | 0.00
2: C2-C3-C4-C5 -29°; C5-C6-C7-C8 153°; C7-C8-N9-O10 -168° | 0.25
3: C2-C3-C4-C5 -154°; C5-C6-C7-C8 142°; C7-C8-N9-O10 -180° | 0.39

**N#CC/C=C/[C@H]1C[C@@H]1Br**

1: C2-C3-C4-C5 0°; C4-C5-C6-C7 20° | 0.00
2: C2-C3-C4-C5 -2°; C4-C5-C6-C7 -99° | 0.38
3: C2-C3-C4-C5 121°; C4-C5-C6-C7 19° | 0.48
4: C2-C3-C4-C5 -123°; C4-C5-C6-C7 17° | 0.68

**N#CC/C=C\[C@H]1C[C@H]1Br**

1: C2-C3-C4-C5 -63°; C4-C5-C6-C7 -151° | 0.00
2: C2-C3-C4-C5 -117°; C4-C5-C6-C7 -146° | 0.12
3: C2-C3-C4-C5 -119°; C4-C5-C6-C7 61° | 0.29
4: C2-C3-C4-C5 117°; C4-C5-C6-C7 65° | 0.45
5: C2-C3-C4-C5 134°; C4-C5-C6-C7 -144° | 0.51

**N#CC/C=C/[C@H]1C[C@H]1C#N**

1: C2-C3-C4-C5 2°; C4-C5-C6-C7 -113° | 0.00
2: C2-C3-C4-C5 -124°; C4-C5-C6-C7 23° | 0.15
3: C2-C3-C4-C5 130°; C4-C5-C6-C7 34° | 1.02
4: C2-C3-C4-C5 120°; C4-C5-C6-C7 -117° | 1.14